Deprotonation enthalpies, calculated (isolated molecules, 298.15 K, from a machine-learned potential, ±2 kJ/mol)

C=CCC=CNCC=C:

ion formed,atom,deprotonation enthalpy (kJ/mol)
C=CCC=C[N-]CC=C,N,1530

N#CCc1ccc(CF)s1:

ion formed,atom,deprotonation enthalpy (kJ/mol)
N#C[CH-]c1ccc(CF)s1,C,1435

CN(C)c1ccc(O)cn1:

ion formed,atom,deprotonation enthalpy (kJ/mol)
CN(C)c1ccc([O-])cn1,O,1450

N#Cc1ccc(C=C=Cc2ccc(N)cc2)cc1:

ion formed,atom,deprotonation enthalpy (kJ/mol)
N#Cc1ccc(C=C=Cc2ccc([NH-])cc2)cc1,N,1479